**Electron affinities of radicals (computed, gas phase, 298.15 K, machine-learned potential, ±0.5 kcal/mol)**

radical,anion,electron affinity (kcal/mol)
[NH]CC1CCCC1C(F)(F)F,[NH-]CC1CCCC1C(F)(F)F,27.7
CC(CF)OC(=O)[CH]N(C)C,CC(CF)OC(=O)[CH-]N(C)C,29.1
CC(=O)N[C](O)C(=O)OCBr,CC(=O)N[C-](O)C(=O)OCBr,44.3
[CH2]C(=O)Nc1ccc(SC)[nH]1,[CH2-]C(=O)Nc1ccc(SC)[nH]1,50.0
CSC1=CC=C(NC(C)=O)[N]1,CSc1ccc(NC(C)=O)[n-]1,51.9
CP(C)(=O)CCC[CH]C=O,CP(C)(=O)CCC[CH-]C=O,52.2
[CH2]C(=O)NC(O)C(=O)OCBr,[CH2-]C(=O)NC(O)C(=O)OCBr,52.9
C=CC(Br)OC(=O)[CH]Cc1ccccc1,C=CC(Br)OC(=O)[CH-]Cc1ccccc1,53.1
CC([O])CCBr,CC([O-])CCBr,53.5
CSc1ccc([N]C(C)=O)[nH]1,CSc1ccc([N-]C(C)=O)[nH]1,54.3
C[Si](C)(C)C1=C[N]C=N1,C[Si](C)(C)c1c[n-]cn1,64.4
CCC1(F)CCCCC(B([O])O)NC1,CCC1(F)CCCCC(B([O-])O)NC1,66.5
CCCNS(=O)(=O)c1cccc([S])c1,CCCNS(=O)(=O)c1cccc([S-])c1,66.8
[C]#CCC(C)=NC,[C-]#CCC(C)=NC,71.3
CC(=O)NC([O])C(=O)OCBr,CC(=O)NC([O-])C(=O)OCBr,74.8
CCC[N]S(=O)(=O)c1cccc(S)c1,CCC[N-]S(=O)(=O)c1cccc(S)c1,76.1
CC(=O)[N]C(O)C(=O)OCBr,CC(=O)[N-]C(O)C(=O)OCBr,80.9